## Reaction enthalpies from bond strengths, computed (gas phase, 298.15 K, bond dissociation enthalpies in kJ/mol, ±2 kJ/mol)

CC(C)C1C2C=CC21 + hydrogen peroxide, OO → CC(C)(O)C1C2C=CC21 + water, O; broken C-H in CC(C)C1C2C=CC21 398, O-O in hydrogen peroxide, OO 210; formed C-O in CC(C)(O)C1C2C=CC21 389, H-O in water, O 496; ΔH 608 - 885 = -277 kJ/mol

ClCC1C2C=CC21 + chloromethane, CCl → chloroethane, CCCl + ClC1C2C=CC12; broken C-C in ClCC1C2C=CC21 399, C-Cl in chloromethane, CCl 350; formed C-C in chloroethane, CCCl 373, C-Cl in ClC1C2C=CC12 379; ΔH 749 - 752 = -3 kJ/mol